**Tautomeric equilibria (computed, gas phase, 298.15 K, ±0.2 to 0.7 kcal/mol)**

| tautomer A | tautomer B | ΔH (A to B) (kcal/mol) | ΔG (A to B) (kcal/mol) |
| --- | --- | --- | --- |
| CSC(S)=CC=O | CSC(=S)CC=O | -2.1 | -3.0 |
| CSC(=S)C=CO | CSC(=S)CC=O | 4.8 | 3.4 |
| CSC(S)=CP(C)C | CSC(=S)CP(C)C | -10.2 | -9.1 |
| CSC(S)=Cc1ccc(F)cc1 | CSC(=S)Cc1ccc(F)cc1 | -8.6 | -8.3 |
| CSC=CS | CSCC=S | 1.8 | 2.1 |
| C[Si](C)(C)CC(S)=C1CC1 | C[Si](C)(C)CC(=S)C1CC1 | -15.8 | -14.8 |
| C[Si](C)(C)C=C(S)C1CC1 | C[Si](C)(C)CC(=S)C1CC1 | -7.1 | -6.4 |
| C[Si](C)(C)C=C(S)c1ccco1 | C[Si](C)(C)CC(=S)c1ccco1 | -6.4 | -5.7 |
| Cc1ccc(C=C(F)S)cc1 | Cc1ccc(CC(F)=S)cc1 | -4.8 | -4.6 |
| Cc1ccc(C=CS)cc1 | Cc1ccc(CC=S)cc1 | 3.4 | 3.7 |
| FC(F)(F)C=C(S)c1ccc(C(F)(F)F)cc1 | FC(F)(F)CC(=S)c1ccc(C(F)(F)F)cc1 | -2.4 | -1.9 |
| FC(F)(F)C=CS | FC(F)(F)CC=S | 0.6 | 0.7 |
| FC(F)(F)c1ccc(C=CS)cc1 | FC(F)(F)c1ccc(CC=S)cc1 | 3.8 | 4.2 |
| FCC(S)=COC(F)(F)F | FCC(=S)COC(F)(F)F | 2.6 | 3.0 |
| FC=C(S)COC(F)(F)F | FCC(=S)COC(F)(F)F | 2.4 | 2.5 |